**Conformers (calculated, gas phase, atoms numbered as in the SMILES, hydrogens last, from a machine-learned potential, ±0.4 kJ/mol)**

OB(O)[C@@H]1CCC[C@@H]1/C=N/c1coc(C(F)F)c1:

conformer: shape, relative energy (kJ/mol)
1: H19-O1-B2-O3 -179°; O1-B2-O3-H20 6°; O1-B2-C4-C5 -15°; C7-C8-C9-N10 -123°; C9-N10-C11-C12 178°, 0.00
2: H19-O1-B2-O3 179°; O1-B2-O3-H20 173°; O1-B2-C4-C5 -57°; C7-C8-C9-N10 162°; C9-N10-C11-C12 -179°; hydrogen bond O3-H···N10 1.92 Å, 10.34
3: H19-O1-B2-O3 1°; O1-B2-O3-H20 179°; O1-B2-C4-C5 86°; C7-C8-C9-N10 129°; C9-N10-C11-C12 -178°, 13.00
4: H19-O1-B2-O3 2°; O1-B2-O3-H20 179°; O1-B2-C4-C5 -169°; C7-C8-C9-N10 127°; C9-N10-C11-C12 178°, 15.95
5: H19-O1-B2-O3 1°; O1-B2-O3-H20 -1°; O1-B2-C4-C5 27°; C7-C8-C9-N10 123°; C9-N10-C11-C12 177°, 26.91

OB(O)[C@@H]1CCC[C@@H]1/C=N\c1coc(C(F)F)c1:

1: H19-O1-B2-O3 -2°; O1-B2-O3-H20 177°; O1-B2-C4-C5 60°; C7-C8-C9-N10 174°; C9-N10-C11-C12 -65°, 0.00
2: H19-O1-B2-O3 -1°; O1-B2-O3-H20 178°; O1-B2-C4-C5 76°; C7-C8-C9-N10 -179°; C9-N10-C11-C12 -71°, 2.36
3: H19-O1-B2-O3 -179°; O1-B2-O3-H20 177°; O1-B2-C4-C5 -28°; C7-C8-C9-N10 130°; C9-N10-C11-C12 120°, 9.30
4: H19-O1-B2-O3 0°; O1-B2-O3-H20 0°; O1-B2-C4-C5 77°; C7-C8-C9-N10 136°; C9-N10-C11-C12 56°, 13.11
5: H19-O1-B2-O3 0°; O1-B2-O3-H20 -1°; O1-B2-C4-C5 75°; C7-C8-C9-N10 114°; C9-N10-C11-C12 137°, 13.85

OB(O)[C@@H]1CCC[C@H]1/C=N\c1coc(C(F)F)c1:

1: H19-O1-B2-O3 -1°; O1-B2-O3-H20 175°; O1-B2-C4-C5 76°; C7-C8-C9-N10 172°; C9-N10-C11-C12 61°, 0.00
2: H19-O1-B2-O3 1°; O1-B2-O3-H20 179°; O1-B2-C4-C5 77°; C7-C8-C9-N10 -112°; C9-N10-C11-C12 141°, 2.80
3: H19-O1-B2-O3 -1°; O1-B2-O3-H20 176°; O1-B2-C4-C5 75°; C7-C8-C9-N10 173°; C9-N10-C11-C12 57°, 4.37
4: H19-O1-B2-O3 -179°; O1-B2-O3-H20 178°; O1-B2-C4-C5 -4°; C7-C8-C9-N10 -122°; C9-N10-C11-C12 122°, 11.20

OB(O)[C@@H]1CCC[C@@H]1OCC1CCCCCC1:

1: H18-O1-B2-O3 179°; O1-B2-O3-H19 179°; O1-B2-C4-C5 92°; C7-C8-O9-C10 81°; C8-O9-C10-C11 -169°; hydrogen bond O1-H···O9 1.88 Å, 0.00
2: H18-O1-B2-O3 2°; O1-B2-O3-H19 -178°; O1-B2-C4-C5 -176°; C7-C8-O9-C10 82°; C8-O9-C10-C11 -174°, 0.50
3: H18-O1-B2-O3 2°; O1-B2-O3-H19 -178°; O1-B2-C4-C5 -180°; C7-C8-O9-C10 89°; C8-O9-C10-C11 87°, 2.60
4: H18-O1-B2-O3 -179°; O1-B2-O3-H19 -176°; O1-B2-C4-C5 -98°; C7-C8-O9-C10 133°; C8-O9-C10-C11 -168°; hydrogen bond O3-H···O9 1.97 Å, 10.06
5: H18-O1-B2-O3 -3°; O1-B2-O3-H19 4°; O1-B2-C4-C5 6°; C7-C8-O9-C10 81°; C8-O9-C10-C11 174°, 12.63

OB(O)[C@@H]1CCC[C@@H]2CCC[C@@H]21:

1: H13-O1-B2-O3 -180°; O1-B2-O3-H14 180°; O1-B2-C4-C5 -2°; B2 on C4 equatorial; C9 on C8 equatorial; C11 on C12 axial, 0.00
2: H13-O1-B2-O3 0°; O1-B2-O3-H14 0°; O1-B2-C4-C5 178°; B2 on C4 equatorial; C9 on C8 equatorial; C11 on C12 axial, 4.30
3: H13-O1-B2-O3 0°; O1-B2-O3-H14 0°; O1-B2-C4-C5 5°; B2 on C4 equatorial; C9 on C8 equatorial; C11 on C12 axial, 4.35
4: H13-O1-B2-O3 0°; O1-B2-O3-H14 3°; O1-B2-C4-C5 24°; B2 on C4 axial; C9 on C8 axial; C11 on C12 equatorial, 17.53